Calculated electron affinities of radicals (gas phase, 298.15 K, from a machine-learned potential, ±0.4 kcal/mol):

radical: anion | electron affinity (kcal/mol)
[CH2]C(=O)N1CCC1: [CH2-]C(=O)N1CCC1 | 37.1